**Computed bond strengths (gas phase, 298.15 K, from a machine-learned potential, ±0.5 kcal/mol)**

O=CCC=Cc1cccs1

bond: radicals formed; bond dissociation enthalpy (kcal/mol)
- C-C: [CH]=O + [CH2]C=Cc1cccs1; 62.3
- C-C: [CH2]C=O + [CH]=Cc1cccs1; 94.1
- C-C: [CH]=CCC=O + [c]1cccs1; 122.5
- C-H: O=[C]CC=Cc1cccs1 + [H]; 88.9
- C-H: O=C[CH]C=Cc1cccs1 + [H]; 75.1
- C-H: O=CC[C]=Cc1cccs1 + [H]; 109.3
- C-H: O=CCC=[C]c1cccs1 + [H]; 102.8
- C-H: O=CCC=Cc1[c]ccs1 + [H]; 115.7
- C-H: O=CCC=Cc1c[c]cs1 + [H]; 115.6
- C-H: O=CCC=Cc1cc[c]s1 + [H]; 117.5

C#CC(O)C=CC#CC

- C-C: [C]#C + CC#CC=C[CH]O; 99.9
- C-O: C#C[CH]C=CC#CC + [OH]; 67.9
- C-C: C#C[CH]O + [CH]=CC#CC; 87.2
- C-C: [CH]=CC(O)C#C + [C]#CC; 138.5
- C-C: [C]#CC=CC(O)C#C + [CH3]; 124.2
- C-H: [C]#CC(O)C=CC#CC + [H]; 133.2
- C-H: C#C[C](O)C=CC#CC + [H]; 69.4
- O-H: C#CC([O])C=CC#CC + [H]; 108.0
- C-H: C#CC(O)[C]=CC#CC + [H]; 112.2
- C-H: C#CC(O)C=[C]C#CC + [H]; 101.5
- C-H: C#CC(O)C=CC#C[CH2] + [H]; 87.8

C#CC(O)C=CCl

- C-C: [C]#C + O[CH]C=CCl; 102.7
- C-O: C#C[CH]C=CCl + [OH]; 69.8
- C-C: C#C[CH]O + [CH]=CCl; 85.7
- C-Cl: [CH]=CC(O)C#C + [Cl]; 95.2
- C-H: [C]#CC(O)C=CCl + [H]; 133.4
- C-H: C#C[C](O)C=CCl + [H]; 72.4
- O-H: C#CC([O])C=CCl + [H]; 108.1
- C-H: C#CC(O)[C]=CCl + [H]; 111.9
- C-H: C#CC(O)C=[C]Cl + [H]; 109.7

C#CC(O)C=CN(C)C

- C-C: [C]#C + CN(C)C=C[CH]O; 102.6
- C-O: C#C[CH]C=CN(C)C + [OH]; 69.6
- C-C: C#C[CH]O + [CH]=CN(C)C; 87.1
- C-N: [CH]=CC(O)C#C + C[N]C; 97.3
- C-N: C#CC(O)C=C[N]C + [CH3]; 70.1
- C-H: [C]#CC(O)C=CN(C)C + [H]; 132.6
- C-H: C#C[C](O)C=CN(C)C + [H]; 72.1
- O-H: C#CC([O])C=CN(C)C + [H]; 104.6
- C-H: C#CC(O)[C]=CN(C)C + [H]; 111.9
- C-H: C#CC(O)C=[C]N(C)C + [H]; 106.7
- C-H: C#CC(O)C=CN([CH2])C + [H]; 91.1